Isomers of C8H10O2, calculated (isolated molecules, 298.15 K, ±0.5 kcal/mol)

| isomer | relative enthalpy (kcal/mol) |
| --- | --- |
| O=C(O)C=C=CC1CCC1 | 1.7 |
| CCc1ccc([C@@H]2CO2)o1 | 1.3 |
| C=CCc1ccc(OC)o1 | 0.0 |